**Vibrations (calculated, gas phase, harmonic)**

N#Cc1cccc(C(=O)N2C[C@@H](C#N)CCC[C@@H]2N)c1, C15H16N4O

Harmonic vibrations (cm^-1): 20, 34, 52, 63, 81, 115, 125, 150, 154, 203, 206, 233, 245, 280, 292, 320, 344, 352, 378, 384, 433, 460, 469, 482, 518, 550, 574, 593, 637, 641, 687, 703, 713, 750, 779, 820, 834, 848, 887, 904, 922, 932, 941, 947, 976, 1006, 1015, 1022, 1036, 1067, 1087, 1111, 1113, 1128, 1160, 1186, 1193, 1210, 1233, 1258, 1278, 1289, 1301, 1320, 1333, 1347, 1360, 1368, 1386, 1400, 1406, 1417, 1428, 1451, 1470, 1491, 1492, 1497, 1514, 1520, 1628, 1647, 1652, 1708, 2281, 2290, 3034, 3036, 3039, 3048, 3054, 3066, 3083, 3090, 3093, 3144, 3188, 3198, 3211, 3218, 3494, 3579
Zero-point energy: 184.0 kcal/mol
Entropy at 298.15 K (vibrations below 60 cm^-1 counted as 60): 569.5 J/(mol K)
Rotational constants (GHz): 0.583, 0.228, 0.204

N#Cc1cccc(C(=O)N2C[C@@H](C#N)CCC[C@H]2N)c1, C15H16N4O

Harmonic vibrations (cm^-1): 31, 44, 48, 78, 91, 111, 132, 155, 157, 196, 220, 229, 262, 287, 300, 324, 349, 362, 390, 408, 426, 451, 461, 494, 525, 555, 562, 585, 640, 674, 683, 703, 726, 756, 772, 809, 822, 837, 882, 887, 917, 931, 941, 952, 1004, 1009, 1012, 1016, 1028, 1069, 1090, 1104, 1112, 1147, 1150, 1177, 1189, 1212, 1236, 1262, 1277, 1295, 1306, 1311, 1328, 1343, 1348, 1362, 1384, 1399, 1403, 1418, 1428, 1452, 1468, 1488, 1499, 1505, 1520, 1526, 1629, 1642, 1650, 1706, 2282, 2289, 3036, 3045, 3050, 3053, 3065, 3074, 3083, 3096, 3111, 3142, 3198, 3202, 3209, 3218, 3504, 3593
Zero-point energy: 184.3 kcal/mol
Entropy at 298.15 K (vibrations below 60 cm^-1 counted as 60): 565.1 J/(mol K)
Rotational constants (GHz): 0.493, 0.256, 0.192

CP(C)/C=C/C(=O)OCC#N, C7H10NO2P

Harmonic vibrations (cm^-1): 20, 41, 54, 85, 99, 142, 196, 202, 216, 252, 259, 289, 311, 321, 357, 443, 590, 684, 697, 718, 726, 790, 830, 863, 899, 900, 932, 955, 971, 1007, 1045, 1074, 1178, 1252, 1314, 1317, 1327, 1335, 1407, 1467, 1467, 1476, 1477, 1482, 1663, 1796, 2303, 3028, 3031, 3097, 3117, 3118, 3118, 3132, 3133, 3160, 3197
Zero-point energy: 100.6 kcal/mol
Entropy at 298.15 K (vibrations below 60 cm^-1 counted as 60): 482.3 J/(mol K)
Rotational constants (GHz): 2.569, 0.335, 0.322

CP(C)/C=C\C(=O)OCC#N, C7H10NO2P

Harmonic vibrations (cm^-1): 22, 53, 74, 97, 136, 143, 178, 203, 212, 228, 268, 279, 327, 348, 390, 500, 568, 638, 673, 701, 725, 786, 824, 841, 897, 923, 942, 974, 997, 999, 1022, 1068, 1193, 1234, 1267, 1312, 1330, 1386, 1416, 1466, 1472, 1479, 1489, 1498, 1631, 1770, 2312, 3030, 3039, 3079, 3118, 3120, 3127, 3127, 3133, 3165, 3200
Zero-point energy: 100.7 kcal/mol
Entropy at 298.15 K (vibrations below 60 cm^-1 counted as 60): 475.4 J/(mol K)
Rotational constants (GHz): 3.554, 0.355, 0.335

Br[C@@H](CCc1ccccc1)c1ccco1, C13H13BrO

Harmonic vibrations (cm^-1): 23, 38, 49, 63, 78, 132, 168, 196, 241, 293, 351, 382, 412, 459, 498, 573, 608, 628, 628, 690, 712, 737, 754, 761, 785, 827, 860, 869, 882, 900, 931, 946, 967, 988, 1005, 1017, 1019, 1033, 1051, 1089, 1098, 1112, 1164, 1175, 1181, 1191, 1200, 1228, 1234, 1266, 1290, 1327, 1352, 1355, 1376, 1385, 1426, 1486, 1488, 1496, 1534, 1542, 1632, 1636, 1654, 3043, 3061, 3090, 3112, 3131, 3166, 3172, 3186, 3194, 3207, 3257, 3269, 3293
Zero-point energy: 142.5 kcal/mol
Entropy at 298.15 K (vibrations below 60 cm^-1 counted as 60): 496.2 J/(mol K)
Rotational constants (GHz): 0.617, 0.310, 0.242

NC[C@@H](Br)CCC(N)=O, C5H11BrN2O

Harmonic vibrations (cm^-1): 39, 56, 142, 167, 181, 203, 212, 262, 327, 341, 372, 423, 516, 539, 596, 658, 683, 787, 824, 846, 925, 959, 1000, 1042, 1096, 1117, 1146, 1162, 1190, 1235, 1280, 1321, 1364, 1374, 1399, 1404, 1435, 1471, 1478, 1502, 1630, 1663, 1758, 3049, 3054, 3056, 3089, 3097, 3105, 3109, 3501, 3598, 3610, 3752
Zero-point energy: 106.0 kcal/mol
Entropy at 298.15 K (vibrations below 60 cm^-1 counted as 60): 430.4 J/(mol K)
Rotational constants (GHz): 1.678, 0.658, 0.558